Vibrations (calculated, isolated molecules, harmonic)

**C=C[C@@H](S/C=C/c1ccccc1)N(C)C, C13H17NS**

Frequencies (harmonic, cm-1): 21, 33, 48, 80, 92, 137, 158, 190, 212, 235, 250, 260, 277, 290, 302, 381, 409, 417, 453, 499, 512, 527, 568, 597, 627, 702, 750, 761, 828, 833, 853, 857, 880, 927, 954, 966, 976, 986, 1002, 1016, 1026, 1050, 1072, 1085, 1100, 1111, 1121, 1172, 1186, 1199, 1216, 1222, 1255, 1267, 1310, 1316, 1328, 1336, 1360, 1374, 1441, 1443, 1471, 1480, 1488, 1501, 1510, 1526, 1530, 1619, 1648, 1649, 1686, 2981, 2989, 3039, 3079, 3081, 3122, 3124, 3147, 3149, 3160, 3172, 3174, 3180, 3189, 3197, 3208, 3243
Zero-point energy: 707 kJ/mol
Entropy at 298.15 K (vibrations below 60 cm^-1 counted as 60): 525.3 J/(mol K)
Rotational constants (GHz): 1.036, 0.247, 0.234

**C=C[C@@H](S/C=C\c1ccccc1)N(C)C, C13H17NS**

Frequencies (harmonic, cm-1): 17, 26, 58, 72, 78, 121, 167, 180, 210, 226, 246, 270, 282, 286, 388, 402, 411, 446, 482, 501, 515, 535, 592, 623, 669, 700, 707, 737, 780, 787, 852, 858, 872, 927, 949, 954, 971, 986, 1003, 1016, 1025, 1050, 1072, 1078, 1107, 1109, 1120, 1173, 1186, 1199, 1205, 1210, 1238, 1253, 1313, 1324, 1334, 1362, 1364, 1396, 1442, 1446, 1470, 1478, 1487, 1500, 1510, 1526, 1530, 1617, 1641, 1650, 1689, 2978, 2982, 3042, 3077, 3088, 3120, 3133, 3143, 3152, 3163, 3163, 3172, 3182, 3193, 3204, 3212, 3249
Zero-point energy: 707 kJ/mol
Entropy at 298.15 K (vibrations below 60 cm^-1 counted as 60): 525.5 J/(mol K)
Rotational constants (GHz): 1.070, 0.258, 0.243

**C=C[C@@H](S/C=C/c1ccccc1)S(C)(=O)=O, C12H14O2S2**

Frequencies (harmonic, cm-1): 17, 30, 43, 57, 76, 86, 134, 168, 174, 176, 213, 225, 261, 298, 316, 333, 392, 407, 417, 437, 501, 511, 516, 589, 601, 627, 700, 708, 755, 798, 828, 841, 846, 857, 881, 929, 955, 965, 973, 985, 988, 990, 1006, 1017, 1024, 1050, 1093, 1102, 1144, 1174, 1201, 1220, 1226, 1242, 1269, 1314, 1326, 1339, 1347, 1364, 1370, 1453, 1454, 1467, 1482, 1532, 1621, 1650, 1656, 1686, 3050, 3066, 3150, 3156, 3171, 3173, 3181, 3182, 3186, 3191, 3198, 3203, 3210, 3249
Zero-point energy: 615 kJ/mol
Entropy at 298.15 K (vibrations below 60 cm^-1 counted as 60): 552.0 J/(mol K)
Rotational constants (GHz): 0.960, 0.186, 0.165